# Calculated bonds broken and formed (gas phase, 298.15 K, bond dissociation enthalpies in kJ/mol, from a machine-learned potential, ±1.9 kJ/mol)

FC(F)COCCl + water (O) -> OCOCCl + FCF: ΔH 40.4 kJ/mol
  broken: C-C in FC(F)COCCl 383.7, O-H in water (O) 496.4
  formed: C-O in OCOCCl 414.6, C-H in FCF 425.1